# Tautomeric equilibria (calculated, isolated molecules, 298.15 K, ±0.3 to 0.6 kcal/mol)

tautomer A: tautomer B; ΔH (A to B) (kcal/mol); ΔG (A to B) (kcal/mol); B at equilibrium (%)
C=C(O)N=C1CC(CO)=NN1: CC(=O)Nc1cc(CO)[nH]n1; -35.8; -36.4; >99
C=C(O)Nc1cc(CO)[nH]n1: CC(=O)Nc1cc(CO)[nH]n1; -24.2; -24.8; >99
CC(=O)N=c1cc(CO)[nH][nH]1: CC(=O)Nc1cc(CO)[nH]n1; -17.3; -18.0; >99
CC(O)=Nc1cc(CO)[nH]n1: CC(=O)Nc1cc(CO)[nH]n1; -6.3; -7.3; >99
C#CCC(O)=S: C#CCC(=O)S; -5.3; -5.6; >99
CC=C(O)N(C)C=C(N)O: CCC(=O)N(C)CC(N)=O; -46.5; -46.0; >99
CC=C(O)N(C)CC(N)=O: CCC(=O)N(C)CC(N)=O; -25.9; -26.6; >99
CCC(=O)N(C)CC(=N)O: CCC(=O)N(C)CC(N)=O; -11.3; -11.8; >99
CCC(=O)N(C)C=C(N)O: CCC(=O)N(C)CC(N)=O; -21.0; -21.6; >99
NC(=O)c1cccc(N=C(O)CBr)c1: NC(=O)c1cccc(NC(=O)CBr)c1; -13.0; -13.6; >99
NC(=O)c1cccc(NC(O)=CBr)c1: NC(=O)c1cccc(NC(=O)CBr)c1; -23.5; -23.7; >99
N=C(O)c1cccc(N=C(O)CBr)c1: NC(=O)c1cccc(NC(=O)CBr)c1; -25.0; -25.6; >99
N=C(O)c1cccc(NC(O)=CBr)c1: NC(=O)c1cccc(NC(=O)CBr)c1; -34.9; -35.3; >99
CSc1ccc2ccc(=S)[nH]c2c1: CSc1ccc2ccc(S)nc2c1; 1.8; 1.5; 7
CSc1ccc2c(c1)=NC(=S)CC=2: CSc1ccc2ccc(S)nc2c1; -36.0; -35.9; >99
CS(=O)(=O)C(=O)C=C(O)c1ccco1: CS(=O)(=O)C(=O)CC(=O)c1ccco1; 3.6; 3.1; <1
CS(=O)(=O)C(O)=CC(=O)c1ccco1: CS(=O)(=O)C(=O)CC(=O)c1ccco1; 1.6; 0.8; 21
NC(F)=C(O)OCO: NC(F)C(=O)OCO; -30.0; -30.1; >99
N=C(F)C(O)OCO: NC(F)C(=O)OCO; -18.1; -18.2; >99